Computed electron affinities of radicals (isolated molecules, 298.15 K, from a machine-learned potential, ±2 kJ/mol)

radical,anion,electron affinity (kJ/mol)
[O]Cc1cc(O)c(CO)o1,[O-]Cc1cc(O)c(CO)o1,225.3
[O]c1cc(CO)oc1CO,[O-]c1cc(CO)oc1CO,216.8
[O]Cc1cc(S)oc1-c1ccccc1,[O-]Cc1cc(S)oc1-c1ccccc1,241.0
OCc1cc([S])oc1-c1ccccc1,OCc1cc([S-])oc1-c1ccccc1,234.7
[O]Cc1oc(Cl)cc1Br,[O-]Cc1oc(Cl)cc1Br,231.2
[O]c1cc(Cc2ccccc2)oc1C(F)(F)F,[O-]c1cc(Cc2ccccc2)oc1C(F)(F)F,243.7
[O]c1oc(-c2ccccc2)cc1C(F)(F)F,[O-]c1oc(-c2ccccc2)cc1C(F)(F)F,253.7
[O]c1oc(C2CC2)cc1Br,[O-]c1oc(C2CC2)cc1Br,192.2
Oc1oc([S])cc1C1CC1,Oc1oc([S-])cc1C1CC1,188.1
[C]#CCc1cc(-c2ccccc2)no1,[C-]#CCc1cc(-c2ccccc2)no1,326.9
[C]#CCc1cc(OC(F)(F)F)no1,[C-]#CCc1cc(OC(F)(F)F)no1,342.4
[C]#CCc1cc(S(C)=O)on1,[C-]#CCc1cc(S(C)=O)on1,331.1
C#CCc1cc(S([CH2])=O)on1,C#CCc1cc(S([CH2-])=O)on1,225.9
[C]#CCc1ccon1,[C-]#CCc1ccon1,314.9